Conformers, computed (gas phase, atoms numbered as in the SMILES, hydrogens last, ±0.4 kJ/mol)

CCO[C@]1(CC(=O)n2nccc2C)CO[C@@H](O)O[C@@H]1C(C)=O:

conformer	shape	energy above the lowest (kJ/mol)
1	C1-C2-O3-C4 -161°; C2-O3-C4-C5 76°; O3-C4-C5-C6 43°; C4-C5-C6-O7 72°; C5-C6-N8-N9 -7°; O3 on C4 equatorial; C5 on C4 axial; O17 on C16 equatorial; C20 on C19 axial	0.00
2	C1-C2-O3-C4 -177°; C2-O3-C4-C5 133°; O3-C4-C5-C6 -59°; C4-C5-C6-O7 -11°; C5-C6-N8-N9 3°	21.98
3	C1-C2-O3-C4 169°; C2-O3-C4-C5 65°; O3-C4-C5-C6 -76°; C4-C5-C6-O7 -12°; C5-C6-N8-N9 0°	22.05
4	C1-C2-O3-C4 174°; C2-O3-C4-C5 59°; O3-C4-C5-C6 -85°; C4-C5-C6-O7 3°; C5-C6-N8-N9 -5°; O3 on C4 equatorial; C5 on C4 axial; O17 on C16 equatorial; C20 on C19 axial	23.49
5	C1-C2-O3-C4 109°; C2-O3-C4-C5 -48°; O3-C4-C5-C6 -87°; C4-C5-C6-O7 62°; C5-C6-N8-N9 1°; O3 on C4 equatorial; C5 on C4 axial; O17 on C16 equatorial; C20 on C19 axial; hydrogen bond O17-H···N9 2.26 Å	24.20

CCO[C@]1(CC(C)(C)C)CCOC1:

conformer	shape	energy above the lowest (kJ/mol)
1	C1-C2-O3-C4 -174°; C2-O3-C4-C5 -171°; O3-C4-C5-C6 -47°; C4-C5-C6-C7 -46°	0.00
2	C1-C2-O3-C4 -177°; C2-O3-C4-C5 -178°; O3-C4-C5-C6 51°; C4-C5-C6-C7 43°	0.44
3	C1-C2-O3-C4 -171°; C2-O3-C4-C5 69°; O3-C4-C5-C6 55°; C4-C5-C6-C7 -64°	0.76
4	C1-C2-O3-C4 170°; C2-O3-C4-C5 -71°; O3-C4-C5-C6 -61°; C4-C5-C6-C7 -69°	1.87
5	C1-C2-O3-C4 -178°; C2-O3-C4-C5 72°; O3-C4-C5-C6 47°; C4-C5-C6-C7 50°	6.90